Calculated reaction enthalpies from bond strengths (isolated molecules, 298.15 K, bond dissociation enthalpies in kJ/mol, from a machine-learned potential, ±2 kJ/mol)

CC#CCCCCl + chlorine, ClCl -> hydrogen chloride, Cl + CC#CCC(Cl)CCl; broken H-C in CC#CCCCCl 415.3, Cl-Cl in chlorine, ClCl 242.0; formed H-Cl in hydrogen chloride, Cl 431.1, C-Cl in CC#CCC(Cl)CCl 349.7; ΔH 657.3 - 780.8 = -123.5 kJ/mol

CC(=O)CCCCC(C)C + chlorine, ClCl -> CC(=O)CCCl + CC(C)CCCl; broken C-C in CC(=O)CCCCC(C)C 372.0, Cl-Cl in chlorine, ClCl 242.0; formed C-Cl in CC(=O)CCCl 353.3, C-Cl in CC(C)CCCl 356.5; ΔH 614.0 - 709.8 = -95.8 kJ/mol

CC(=O)CCCCC(F)(F)F + hydrogen peroxide, OO -> OC(F)(F)F + CC(=O)CCCCO; broken C-C in CC(=O)CCCCC(F)(F)F 425.8, O-O in hydrogen peroxide, OO 209.5; formed C-O in OC(F)(F)F 479.6, C-O in CC(=O)CCCCO 402.5; ΔH 635.3 - 882.1 = -246.8 kJ/mol